**Calculated reaction enthalpies from bond strengths (gas phase, 298.15 K, bond dissociation enthalpies in kcal/mol, from a machine-learned potential, ±0.5 kcal/mol)**

CC(C)(C)c1cnoc1 + chloromethane (CCl) -> methane (C) + CC(C)(C)c1conc1Cl; broken H-C in CC(C)(C)c1cnoc1 116.2, C-Cl in chloromethane (CCl) 83.6; formed H-C in methane (C) 104.7, C-Cl in CC(C)(C)c1conc1Cl 97.6; ΔH 199.8 - 202.3 = -2.5 kcal/mol